## Calculated isomers (isolated molecules, 298.15 K)

### C16H24N4O3 (±4 kJ/mol)

{"isomer": "COC(=O)N1CCCC[C@H]1/N=C/c1[nH]c(C(C)C)cc1C(N)=O", "delta_h_relative_to_the_lowest_isomer_listed_kj_per_mol": 0}
{"isomer": "CC(=O)N(C=O)CC(C)(C)c1ncncc1N(C(C)=O)C(C)C", "delta_h_relative_to_the_lowest_isomer_listed_kj_per_mol": 45}
{"isomer": "CC(=O)NCO[C@H]1C[C@@H](OC[C@@H]2CCc3nccnc32)CCN1", "delta_h_relative_to_the_lowest_isomer_listed_kj_per_mol": 113}
{"isomer": "O=C(Nc1cccnc1)N[C@H]1CN[C@H](O)[C@@H](COC2CCC2)C1", "delta_h_relative_to_the_lowest_isomer_listed_kj_per_mol": 165}

### C6H8O3 (±1.7 kJ/mol)

{"isomer": "C=CCC(=O)OCC=O", "delta_h_relative_to_the_lowest_isomer_listed_kj_per_mol": 0}
{"isomer": "CC#CCC(=O)OCO", "delta_h_relative_to_the_lowest_isomer_listed_kj_per_mol": 52}
{"isomer": "C#CCCC(=O)OCO", "delta_h_relative_to_the_lowest_isomer_listed_kj_per_mol": 58}
{"isomer": "CC#CCOC(=O)CO", "delta_h_relative_to_the_lowest_isomer_listed_kj_per_mol": 82}
{"isomer": "C#CCOC(=O)COC", "delta_h_relative_to_the_lowest_isomer_listed_kj_per_mol": 154}
{"isomer": "CC#CCOOC(C)=O", "delta_h_relative_to_the_lowest_isomer_listed_kj_per_mol": 315}

### C10H11NO3 (±1 kJ/mol)

{"isomer": "C=C(CO/C=C/C(N)=O)c1ccco1", "delta_h_relative_to_the_lowest_isomer_listed_kj_per_mol": 0}
{"isomer": "C=C(CO/C=C\\C(N)=O)c1ccco1", "delta_h_relative_to_the_lowest_isomer_listed_kj_per_mol": 2}

### C5H7FO3 (±0.8 kJ/mol)

{"isomer": "O=C(/C=C/C(O)O)CF", "delta_h_relative_to_the_lowest_isomer_listed_kj_per_mol": 0}
{"isomer": "O=C(/C=C\\C(O)O)CF", "delta_h_relative_to_the_lowest_isomer_listed_kj_per_mol": 3}

### C9H16S (±0.8 kJ/mol)

{"isomer": "C1CCS[C@H]2CC[C@H]2CC1", "delta_h_relative_to_the_lowest_isomer_listed_kj_per_mol": 0}
{"isomer": "C1CCS[C@H]2CC[C@@H]2CC1", "delta_h_relative_to_the_lowest_isomer_listed_kj_per_mol": 3}

### C7H14OS (±0.8 kJ/mol)

{"isomer": "OC[C@@H]1CC[C@@H](S)CC1", "delta_h_relative_to_the_lowest_isomer_listed_kj_per_mol": 0}
{"isomer": "OC[C@@H]1CC[C@H](S)CC1", "delta_h_relative_to_the_lowest_isomer_listed_kj_per_mol": 8}